# Conformers of C#Cc1ccnc(C=O)c1, calculated (isolated molecules, atoms numbered as in the SMILES, hydrogens last, machine-learned potential, ±0.1 kcal/mol)

conformer: shape; ΔE (kcal/mol)
1: N6-C7-C8-O9 180°; 0.00
2: N6-C7-C8-O9 1°; 4.22